Conformers (computed, gas phase, atoms numbered as in the SMILES, hydrogens last, from a machine-learned potential, ±0.4 kJ/mol)

O=C1OC[C@H](O)[C@@H]1[SiH3]

conformer,shape,relative energy (kJ/mol)
1,C4-C5-O6-H12 69°,0.00
2,C4-C5-O6-H12 167°,0.42
3,C4-C5-O6-H12 171°,1.49
4,C4-C5-O6-H12 74°,2.81
5,C4-C5-O6-H12 -45°,7.31

O=C1OC[C@H](O)[C@@H]1c1ccc(Cl)cc1

conformer,shape,relative energy (kJ/mol)
1,C4-C5-O6-H18 -164°; C5-C7-C8-C9 -85°,0.00
2,C4-C5-O6-H18 -72°; C5-C7-C8-C9 -91°,6.96
3,C4-C5-O6-H18 -67°; C5-C7-C8-C9 -96°,10.82
4,C4-C5-O6-H18 -61°; C5-C7-C8-C9 -169°,12.49

O=C1OC[C@H](O)[C@H]1c1ccco1

conformer,shape,relative energy (kJ/mol)
1,C4-C5-O6-H16 -178°; C5-C7-C8-C9 129°,0.00
2,C4-C5-O6-H16 172°; C5-C7-C8-C9 -125°,4.70
3,C4-C5-O6-H16 -176°; C5-C7-C8-C9 121°,5.57
4,C4-C5-O6-H16 -50°; C5-C7-C8-C9 -125°,8.30

O=C1OC[C@H](OC(F)(F)F)[C@@H]1CO

conformer,shape,relative energy (kJ/mol)
1,C4-C5-O6-C7 99°; C5-O6-C7-F8 -176°; C5-C11-C12-O13 174°; C11-C12-O13-H20 60°; hydrogen bond O13-H···O1 2.17 Å,0.00
2,C4-C5-O6-C7 99°; C5-O6-C7-F8 64°; C5-C11-C12-O13 64°; C11-C12-O13-H20 -175°,4.79
3,C4-C5-O6-C7 149°; C5-O6-C7-F8 55°; C5-C11-C12-O13 -54°; C11-C12-O13-H20 84°,7.94
4,C4-C5-O6-C7 85°; C5-O6-C7-F8 -57°; C5-C11-C12-O13 178°; C11-C12-O13-H20 50°; hydrogen bond O13-H···O1 2.18 Å,9.72
5,C4-C5-O6-C7 136°; C5-O6-C7-F8 57°; C5-C11-C12-O13 -70°; C11-C12-O13-H20 -69°,11.58

O=C1OC[C@H](OC(F)(F)F)[C@H]1c1ccco1

conformer,shape,relative energy (kJ/mol)
1,C4-C5-O6-C7 152°; C5-O6-C7-F8 57°; C5-C11-C12-C13 124°,0.00
2,C4-C5-O6-C7 153°; C5-O6-C7-F8 56°; C5-C11-C12-C13 -129°,0.68
3,C4-C5-O6-C7 88°; C5-O6-C7-F8 -177°; C5-C11-C12-C13 -126°,1.08
4,C4-C5-O6-C7 97°; C5-O6-C7-F8 -177°; C5-C11-C12-C13 -129°,1.30
5,C4-C5-O6-C7 91°; C5-O6-C7-F8 -176°; C5-C11-C12-C13 120°,3.00

O=C1OC[C@H](OC(F)(F)F)[C@@H]1c1ccco1

conformer,shape,relative energy (kJ/mol)
1,C4-C5-O6-C7 100°; C5-O6-C7-F8 -177°; C5-C11-C12-C13 -121°,0.00
2,C4-C5-O6-C7 155°; C5-O6-C7-F8 -67°; C5-C11-C12-C13 118°,2.51
3,C4-C5-O6-C7 136°; C5-O6-C7-F8 56°; C5-C11-C12-C13 112°,7.52
4,C4-C5-O6-C7 87°; C5-O6-C7-F8 -58°; C5-C11-C12-C13 -96°,8.26